Molecules in contact, computed (gas phase, best geometry found, against the relaxed molecules far apart, ±0.4 kJ/mol):

pair: interaction energy (kJ/mol)
CC=C=C[SiH3] with CCO: -19
C[Si](C)(C)C=O with Nc1ccccc1: -22
CC(=O)[C@@H]1CO1 with CO: -27
CP(C)C=C=O with O=c1cc[nH]c(=O)[nH]1: -30
CC(=O)OC[SiH3] with NC=O: -33
O=[N+]([O-])[C@@H]1C=N1 with c1cnc[nH]1: -38

22
CC=C=C[SiH3] and CCO, interaction energy -19 kJ/mol
C -1.896 0.237 -1.713
C -2.208 0.133 -0.246
C -1.730 -0.793 0.547
C -1.223 -1.705 1.340
Si 0.343 -1.408 2.290
H -1.423 1.193 -1.936
H -1.226 -0.561 -2.024
H -2.813 0.167 -2.298
H -2.892 0.860 0.181
H -1.757 -2.646 1.446
H 0.128 -1.678 3.725
H 0.742 -0.000 2.105
H 1.427 -2.290 1.814
C 1.886 0.237 -1.097
C 1.827 1.501 -0.263
O 0.516 2.040 -0.189
H 2.904 -0.148 -1.140
H 1.542 0.433 -2.111
H 1.250 -0.540 -0.668
H 2.439 2.281 -0.711
H 2.218 1.310 0.741
H -0.056 1.377 0.208

18
CC(=O)[C@@H]1CO1 and CO, interaction energy -27 kJ/mol
C 1.340 0.072 -0.449
C 0.156 -0.823 -0.241
O -0.982 -0.415 -0.103
C 0.387 -2.300 -0.216
C 1.374 -2.868 0.711
O 1.652 -2.767 -0.678
H 2.161 -0.217 0.205
H 1.698 -0.064 -1.470
H 1.061 1.108 -0.285
H -0.471 -2.897 -0.497
H 1.950 -2.207 1.346
H 1.213 -3.872 1.081
C -2.131 3.169 0.140
O -0.937 2.441 -0.068
H -1.883 4.225 0.075
H -2.882 2.944 -0.620
H -2.560 2.975 1.125
H -1.145 1.498 -0.058